**Effects of one substituent, computed (gas phase, 298.15 K, ±2 kJ/mol)**

Addition of hydrogen cyanide to the carbonyl group with C#N:

substituent	molecule	product	reaction enthalpy (kJ/mol)
dimethylamino	CN(C)CC(=O)c1cccc(C(F)(F)F)c1	CN(C)CC(O)(C#N)c1cccc(C(F)(F)F)c1	-47.6
ethyl	CCCC(=O)c1cccc(C(F)(F)F)c1	CCCC(O)(C#N)c1cccc(C(F)(F)F)c1	-34.6
ethynyl	C#CCC(=O)c1cccc(C(F)(F)F)c1	C#CCC(O)(C#N)c1cccc(C(F)(F)F)c1	-39.1
trifluoromethyl	O=C(CC(F)(F)F)c1cccc(C(F)(F)F)c1	N#CC(O)(CC(F)(F)F)c1cccc(C(F)(F)F)c1	-31.3
carbamoyl	NC(=O)CC(=O)c1cccc(C(F)(F)F)c1	N#CC(O)(CC(N)=O)c1cccc(C(F)(F)F)c1	-43.5
carboxy	O=C(O)CC(=O)c1cccc(C(F)(F)F)c1	N#CC(O)(CC(=O)O)c1cccc(C(F)(F)F)c1	-47.6
vinyl	C=CCC(=O)c1cccc(C(F)(F)F)c1	C=CCC(O)(C#N)c1cccc(C(F)(F)F)c1	-42.4
cyclopropyl	O=C(CC1CC1)c1cccc(C(F)(F)F)c1	N#CC(O)(CC1CC1)c1cccc(C(F)(F)F)c1	-40.0
nitro	O=C(C[N+](=O)[O-])c1cccc(C(F)(F)F)c1	N#CC(O)(C[N+](=O)[O-])c1cccc(C(F)(F)F)c1	-43.6
hydroxy	O=C(CO)c1cccc(C(F)(F)F)c1	N#CC(O)(CO)c1cccc(C(F)(F)F)c1	-36.8
acetoxy	CC(=O)OCC(=O)c1cccc(C(F)(F)F)c1	CC(=O)OCC(O)(C#N)c1cccc(C(F)(F)F)c1	-43.3
methoxy	COCC(=O)c1cccc(C(F)(F)F)c1	COCC(O)(C#N)c1cccc(C(F)(F)F)c1	-48.5

Bond dissociation enthalpy:

substituent	molecule	product	bond dissociation enthalpy (kJ/mol)
methylthio	CSc1ccc(C2CC2)cc1	CSc1[c]cc(C2CC2)cc1 + [H]	465.9
methoxy	COc1ccc(C2CC2)cc1	COc1[c]cc(C2CC2)cc1 + [H]	470.5
benzyl	c1ccc(Cc2ccc(C3CC3)cc2)cc1	[c]1cc(C2CC2)ccc1Cc1ccccc1 + [H]	470.5
trifluoromethyl	FC(F)(F)c1ccc(C2CC2)cc1	FC(F)(F)c1[c]cc(C2CC2)cc1 + [H]	476.6
propynyl	CC#Cc1ccc(C2CC2)cc1	CC#Cc1[c]cc(C2CC2)cc1 + [H]	475.1
dimethylamino	CN(C)c1ccc(C2CC2)cc1	CN(C)c1[c]cc(C2CC2)cc1 + [H]	464.3
hydroxymethyl	OCc1ccc(C2CC2)cc1	OCc1[c]cc(C2CC2)cc1 + [H]	473.3
fluoro	Fc1ccc(C2CC2)cc1	Fc1[c]cc(C2CC2)cc1 + [H]	480.8
4-cyanophenyl	N#Cc1ccc(-c2ccc(C3CC3)cc2)cc1	N#Cc1ccc(-c2[c]cc(C3CC3)cc2)cc1 + [H]	470.0
acetamido	CC(=O)Nc1ccc(C2CC2)cc1	CC(=O)Nc1[c]cc(C2CC2)cc1 + [H]	471.8
bromo	Brc1ccc(C2CC2)cc1	Brc1[c]cc(C2CC2)cc1 + [H]	476.2
carbamoyl	NC(=O)c1ccc(C2CC2)cc1	NC(=O)c1[c]cc(C2CC2)cc1 + [H]	462.5

substituent	molecule	product	bond dissociation enthalpy (kJ/mol)
acetyl	CC(=O)CC(C)P(=O)(O)O	C[C](CC(C)=O)P(=O)(O)O + [H]	399.5
hydroxy	CC(CO)P(=O)(O)O	C[C](CO)P(=O)(O)O + [H]	409.6
trifluoromethyl	CC(CC(F)(F)F)P(=O)(O)O	C[C](CC(F)(F)F)P(=O)(O)O + [H]	399.1
methyl	CCC(C)P(=O)(O)O	CC[C](C)P(=O)(O)O + [H]	399.7
carbamoyl	CC(CC(N)=O)P(=O)(O)O	C[C](CC(N)=O)P(=O)(O)O + [H]	401.8
formyl	CC(CC=O)P(=O)(O)O	C[C](CC=O)P(=O)(O)O + [H]	399.9
benzyl	CC(CCc1ccccc1)P(=O)(O)O	C[C](CCc1ccccc1)P(=O)(O)O + [H]	390.3
H	CC(C)P(=O)(O)O	C[C](C)P(=O)(O)O + [H]	402.5